Bond dissociation enthalpy by substituent (calculated, isolated molecules, 298.15 K, ±0.5 kcal/mol):

{"substituent": "carbamoyl", "molecule": "NC(=O)CNS(=O)(=O)CF", "product": "[CH2]C(N)=O + [NH]S(=O)(=O)CF", "bond_dissociation_enthalpy_kcal_per_mol": 89.8}
{"substituent": "methylthio", "molecule": "CSCNS(=O)(=O)CF", "product": "[CH2]SC + [NH]S(=O)(=O)CF", "bond_dissociation_enthalpy_kcal_per_mol": 84.9}
{"substituent": "cyano", "molecule": "N#CCNS(=O)(=O)CF", "product": "[CH2]C#N + [NH]S(=O)(=O)CF", "bond_dissociation_enthalpy_kcal_per_mol": 80.3}
{"substituent": "dimethylamino", "molecule": "CN(C)CNS(=O)(=O)CF", "product": "[CH2]N(C)C + [NH]S(=O)(=O)CF", "bond_dissociation_enthalpy_kcal_per_mol": 87.9}
{"substituent": "carboxy", "molecule": "O=C(O)CNS(=O)(=O)CF", "product": "[CH2]C(=O)O + [NH]S(=O)(=O)CF", "bond_dissociation_enthalpy_kcal_per_mol": 87.7}
{"substituent": "phenyl", "molecule": "O=S(=O)(CF)NCc1ccccc1", "product": "[NH]S(=O)(=O)CF + [CH2]c1ccccc1", "bond_dissociation_enthalpy_kcal_per_mol": 80.3}
{"substituent": "chloro", "molecule": "O=S(=O)(CF)NCCl", "product": "[NH]S(=O)(=O)CF + [CH2]Cl", "bond_dissociation_enthalpy_kcal_per_mol": 91.2}
{"substituent": "vinyl", "molecule": "C=CCNS(=O)(=O)CF", "product": "[CH2]C=C + [NH]S(=O)(=O)CF", "bond_dissociation_enthalpy_kcal_per_mol": 77.1}
{"substituent": "bromo", "molecule": "O=S(=O)(CF)NCBr", "product": "[NH]S(=O)(=O)CF + [CH2]Br", "bond_dissociation_enthalpy_kcal_per_mol": 92.0}
{"substituent": "acetyl", "molecule": "CC(=O)CNS(=O)(=O)CF", "product": "[CH2]C(C)=O + [NH]S(=O)(=O)CF", "bond_dissociation_enthalpy_kcal_per_mol": 87.7}
{"substituent": "H", "molecule": "CNS(=O)(=O)CF", "product": "[CH3] + [NH]S(=O)(=O)CF", "bond_dissociation_enthalpy_kcal_per_mol": 90.8}
{"substituent": "aminomethyl", "molecule": "NCCNS(=O)(=O)CF", "product": "[CH2]CN + [NH]S(=O)(=O)CF", "bond_dissociation_enthalpy_kcal_per_mol": 94.7}
{"substituent": "fluoro", "molecule": "O=S(=O)(CF)NCF", "product": "[NH]S(=O)(=O)CF + [CH2]F", "bond_dissociation_enthalpy_kcal_per_mol": 98.2}
{"substituent": "methoxy", "molecule": "COCNS(=O)(=O)CF", "product": "[CH2]OC + [NH]S(=O)(=O)CF", "bond_dissociation_enthalpy_kcal_per_mol": 93.4}
{"substituent": "ethyl", "molecule": "CCCNS(=O)(=O)CF", "product": "[CH2]CC + [NH]S(=O)(=O)CF", "bond_dissociation_enthalpy_kcal_per_mol": 92.3}
{"substituent": "methoxycarbonyl", "molecule": "COC(=O)CNS(=O)(=O)CF", "product": "[CH2]C(=O)OC + [NH]S(=O)(=O)CF", "bond_dissociation_enthalpy_kcal_per_mol": 88.4}
{"substituent": "hydroxy", "molecule": "O=S(=O)(CF)NCO", "product": "[NH]S(=O)(=O)CF + [CH2]O", "bond_dissociation_enthalpy_kcal_per_mol": 94.6}
{"substituent": "acetamido", "molecule": "CC(=O)NCNS(=O)(=O)CF", "product": "[CH2]NC(C)=O + [NH]S(=O)(=O)CF", "bond_dissociation_enthalpy_kcal_per_mol": 89.7}
{"substituent": "methyl", "molecule": "CCNS(=O)(=O)CF", "product": "[CH2]C + [NH]S(=O)(=O)CF", "bond_dissociation_enthalpy_kcal_per_mol": 91.8}
{"substituent": "formyl", "molecule": "O=CCNS(=O)(=O)CF", "product": "[CH2]C=O + [NH]S(=O)(=O)CF", "bond_dissociation_enthalpy_kcal_per_mol": 84.8}
{"substituent": "amino", "molecule": "NCNS(=O)(=O)CF", "product": "[CH2]N + [NH]S(=O)(=O)CF", "bond_dissociation_enthalpy_kcal_per_mol": 88.8}
{"substituent": "isopropyl", "molecule": "CC(C)CNS(=O)(=O)CF", "product": "[CH2]C(C)C + [NH]S(=O)(=O)CF", "bond_dissociation_enthalpy_kcal_per_mol": 92.8}
{"substituent": "acetoxy", "molecule": "CC(=O)OCNS(=O)(=O)CF", "product": "[CH2]OC(C)=O + [NH]S(=O)(=O)CF", "bond_dissociation_enthalpy_kcal_per_mol": 94.8}
{"substituent": "cyclopropyl", "molecule": "O=S(=O)(CF)NCC1CC1", "product": "[NH]S(=O)(=O)CF + [CH2]C1CC1", "bond_dissociation_enthalpy_kcal_per_mol": 90.0}
{"substituent": "tert-butyl", "molecule": "CC(C)(C)CNS(=O)(=O)CF", "product": "[CH2]C(C)(C)C + [NH]S(=O)(=O)CF", "bond_dissociation_enthalpy_kcal_per_mol": 93.6}
{"substituent": "ethynyl", "molecule": "C#CCNS(=O)(=O)CF", "product": "C#C[CH2] + [NH]S(=O)(=O)CF", "bond_dissociation_enthalpy_kcal_per_mol": 78.8}
{"substituent": "hydroxymethyl", "molecule": "O=S(=O)(CF)NCCO", "product": "[NH]S(=O)(=O)CF + [CH2]CO", "bond_dissociation_enthalpy_kcal_per_mol": 93.8}
{"substituent": "methylsulfonyl", "molecule": "CS(=O)(=O)CNS(=O)(=O)CF", "product": "[CH2]S(C)(=O)=O + [NH]S(=O)(=O)CF", "bond_dissociation_enthalpy_kcal_per_mol": 93.9}
{"substituent": "benzyl", "molecule": "O=S(=O)(CF)NCCc1ccccc1", "product": "[NH]S(=O)(=O)CF + [CH2]Cc1ccccc1", "bond_dissociation_enthalpy_kcal_per_mol": 94.4}
{"substituent": "trifluoromethyl", "molecule": "O=S(=O)(CF)NCC(F)(F)F", "product": "[NH]S(=O)(=O)CF + [CH2]C(F)(F)F", "bond_dissociation_enthalpy_kcal_per_mol": 91.1}
{"substituent": "mercapto", "molecule": "O=S(=O)(CF)NCS", "product": "[NH]S(=O)(=O)CF + [CH2]S", "bond_dissociation_enthalpy_kcal_per_mol": 85.7}
{"substituent": "nitro", "molecule": "O=[N+]([O-])CNS(=O)(=O)CF", "product": "[CH2][N+](=O)[O-] + [NH]S(=O)(=O)CF", "bond_dissociation_enthalpy_kcal_per_mol": 91.9}